Conformers, calculated (gas phase, atoms numbered as in the SMILES, hydrogens last, machine-learned potential, ±0.004 eV)

CO[C@@H]1CCc2nnc(/C=C/N3CCCC[C@@H]4CCCC[C@H]43)nc21:

conformer: shape | energy above the lowest (eV)
1: C1-O2-C3-C4 -176°; N8-C9-C10-C11 179°; C10-C11-N12-C13 180°; C16 on C17 equatorial; N12 on C22 equatorial | 0.000
2: C1-O2-C3-C4 -175°; N8-C9-C10-C11 1°; C10-C11-N12-C13 -180°; C16 on C17 equatorial; N12 on C22 equatorial | 0.010
3: C1-O2-C3-C4 -177°; N8-C9-C10-C11 1°; C10-C11-N12-C13 -2°; C16 on C17 equatorial; N12 on C22 equatorial | 0.016
4: C1-O2-C3-C4 -81°; N8-C9-C10-C11 -179°; C10-C11-N12-C13 -180°; C16 on C17 equatorial; N12 on C22 equatorial | 0.078
5: C1-O2-C3-C4 62°; N8-C9-C10-C11 0°; C10-C11-N12-C13 -180°; C16 on C17 equatorial; N12 on C22 equatorial | 0.122

CO[C@@H]1CCc2nnc(/C=C/N3CCCC[C@H]4CCCC[C@H]43)nc21:

1: C1-O2-C3-C4 -176°; N8-C9-C10-C11 -180°; C10-C11-N12-C13 -5°; C16 on C17 axial; N12 on C22 equatorial | 0.000
2: C1-O2-C3-C4 -165°; N8-C9-C10-C11 178°; C10-C11-N12-C13 172°; C16 on C17 equatorial; N12 on C22 axial | 0.070
3: C1-O2-C3-C4 -165°; N8-C9-C10-C11 3°; C10-C11-N12-C13 -3°; C16 on C17 axial; N12 on C22 equatorial | 0.088
4: C1-O2-C3-C4 -174°; N8-C9-C10-C11 3°; C10-C11-N12-C13 -167°; C16 on C17 axial; N12 on C22 equatorial | 0.100
5: C1-O2-C3-C4 74°; N8-C9-C10-C11 179°; C10-C11-N12-C13 173°; C16 on C17 equatorial; N12 on C22 axial | 0.142

O=C(N[C@@H](F)C1CC1)c1ccccc1:

1: O1-C2-N3-C4 6°; C2-N3-C4-F5 85°; N3-C4-C6-C7 -152°; O1-C2-C9-C10 157° | 0.000
2: O1-C2-N3-C4 7°; C2-N3-C4-F5 93°; N3-C4-C6-C7 -80°; O1-C2-C9-C10 -154° | 0.007
3: O1-C2-N3-C4 4°; C2-N3-C4-F5 92°; N3-C4-C6-C7 157°; O1-C2-C9-C10 23° | 0.030
4: O1-C2-N3-C4 11°; C2-N3-C4-F5 95°; N3-C4-C6-C7 43°; O1-C2-C9-C10 -22° | 0.047
5: O1-C2-N3-C4 14°; C2-N3-C4-F5 105°; N3-C4-C6-C7 -25°; O1-C2-C9-C10 -154° | 0.057